## Bond dissociation enthalpies, calculated (gas phase, 298.15 K, machine-learned potential, ±0.5 kcal/mol)

### CSc1ccnc(C=O)c1

| bond | radicals formed | bond dissociation enthalpy (kcal/mol) |
| --- | --- | --- |
| C-S | [CH3] (methyl radical) + O=Cc1cc([S])ccn1 | 72.8 |
| C-S | C[S] + O=Cc1c[c]ccn1 | 87.6 |
| C-C | CSc1c[c]ncc1 + [CH]=O (formyl radical) | 94.2 |
| C-H | [CH2]Sc1ccnc(C=O)c1 + [H] (hydrogen atom) | 95.4 |
| C-H | CSc1[c]cnc(C=O)c1 + [H] (hydrogen atom) | 113.7 |
| C-H | CSc1c[c]nc(C=O)c1 + [H] (hydrogen atom) | 108.3 |
| C-H | CSc1ccnc([C]=O)c1 + [H] (hydrogen atom) | 93.6 |
| C-H | CSc1[c]c(C=O)ncc1 + [H] (hydrogen atom) | 114.6 |

### CSc1ccnc(CN)c1

| bond | radicals formed | bond dissociation enthalpy (kcal/mol) |
| --- | --- | --- |
| C-S | [CH3] (methyl radical) + NCc1cc([S])ccn1 | 71.3 |
| C-S | C[S] + NCc1c[c]ccn1 | 86.8 |
| C-C | CSc1c[c]ncc1 + [CH2]N | 92.2 |
| C-N | [CH2]c1cc(SC)ccn1 + [NH2] (amino radical) | 75.3 |
| C-H | [CH2]Sc1ccnc(CN)c1 + [H] (hydrogen atom) | 94.8 |
| C-H | CSc1[c]cnc(CN)c1 + [H] (hydrogen atom) | 113.2 |
| C-H | CSc1c[c]nc(CN)c1 + [H] (hydrogen atom) | 106.8 |
| C-H | CSc1ccnc([CH]N)c1 + [H] (hydrogen atom) | 77.3 |
| N-H | CSc1ccnc(C[NH])c1 + [H] (hydrogen atom) | 100.0 |
| C-H | CSc1[c]c(CN)ncc1 + [H] (hydrogen atom) | 112.3 |

### CSc1ccnc(Cc2ccccc2)c1

| bond | radicals formed | bond dissociation enthalpy (kcal/mol) |
| --- | --- | --- |
| C-S | [CH3] (methyl radical) + [S]c1ccnc(Cc2ccccc2)c1 | 71.4 |
| C-S | C[S] + [c]1ccnc(Cc2ccccc2)c1 | 87.1 |
| C-C | CSc1c[c]ncc1 + [CH2]c1ccccc1 (benzyl radical) | 87.4 |
| C-C | [CH2]c1cc(SC)ccn1 + [c]1ccccc1 (phenyl radical) | 92.5 |
| C-H | [CH2]Sc1ccnc(Cc2ccccc2)c1 + [H] (hydrogen atom) | 95.0 |
| C-H | CSc1[c]cnc(Cc2ccccc2)c1 + [H] (hydrogen atom) | 113.4 |
| C-H | CSc1c[c]nc(Cc2ccccc2)c1 + [H] (hydrogen atom) | 107.2 |
| C-H | CSc1ccnc([CH]c2ccccc2)c1 + [H] (hydrogen atom) | 84.3 |
| C-H | CSc1ccnc(Cc2[c]cccc2)c1 + [H] (hydrogen atom) | 112.5 |
| C-H | CSc1ccnc(Cc2c[c]ccc2)c1 + [H] (hydrogen atom) | 112.5 |
| C-H | CSc1ccnc(Cc2cc[c]cc2)c1 + [H] (hydrogen atom) | 112.9 |
| C-H | CSc1[c]c(Cc2ccccc2)ncc1 + [H] (hydrogen atom) | 112.5 |

### CSc1ccnc(Cl)c1

| bond | radicals formed | bond dissociation enthalpy (kcal/mol) |
| --- | --- | --- |
| C-S | [CH3] (methyl radical) + [S]c1ccnc(Cl)c1 | 72.4 |
| C-S | C[S] + Clc1c[c]ccn1 | 87.5 |
| C-Cl | CSc1c[c]ncc1 + [Cl] (chlorine atom) | 92.8 |
| C-H | [CH2]Sc1ccnc(Cl)c1 + [H] (hydrogen atom) | 95.2 |
| C-H | CSc1[c]cnc(Cl)c1 + [H] (hydrogen atom) | 114.1 |
| C-H | CSc1c[c]nc(Cl)c1 + [H] (hydrogen atom) | 108.3 |
| C-H | CSc1[c]c(Cl)ncc1 + [H] (hydrogen atom) | 114.0 |

### CSc1ccnc(NC(C)=O)c1

| bond | radicals formed | bond dissociation enthalpy (kcal/mol) |
| --- | --- | --- |
| C-S | [CH3] (methyl radical) + CC(=O)Nc1cc([S])ccn1 | 72.8 |
| C-S | C[S] + CC(=O)Nc1c[c]ccn1 | 88.1 |
| C-N | CSc1c[c]ncc1 + CC([NH])=O | 111.6 |
| C-N | CSc1ccnc([NH])c1 + C[C]=O (acetyl radical) | 88.3 |
| C-C | CSc1ccnc(N[C]=O)c1 + [CH3] (methyl radical) | 88.8 |
| C-H | [CH2]Sc1ccnc(NC(C)=O)c1 + [H] (hydrogen atom) | 95.3 |
| C-H | CSc1[c]cnc(NC(C)=O)c1 + [H] (hydrogen atom) | 115.0 |
| C-H | CSc1c[c]nc(NC(C)=O)c1 + [H] (hydrogen atom) | 108.3 |
| N-H | CSc1ccnc([N]C(C)=O)c1 + [H] (hydrogen atom) | 105.4 |
| C-H | [CH2]C(=O)Nc1cc(SC)ccn1 + [H] (hydrogen atom) | 97.9 |
| C-H | CSc1[c]c(NC(C)=O)ncc1 + [H] (hydrogen atom) | 113.0 |

### CSc1ccnc(S(C)(=O)=O)c1

| bond | radicals formed | bond dissociation enthalpy (kcal/mol) |
| --- | --- | --- |
| C-S | [CH3] (methyl radical) + CS(=O)(=O)c1cc([S])ccn1 | 73.5 |
| C-S | C[S] + CS(=O)(=O)c1c[c]ccn1 | 88.1 |
| C-S | CSc1c[c]ncc1 + C[S](=O)=O | 77.0 |
| C-S | CSc1ccnc([S](=O)=O)c1 + [CH3] (methyl radical) | 73.2 |
| C-H | [CH2]Sc1ccnc(S(C)(=O)=O)c1 + [H] (hydrogen atom) | 95.6 |
| C-H | CSc1[c]cnc(S(C)(=O)=O)c1 + [H] (hydrogen atom) | 114.1 |
| C-H | CSc1c[c]nc(S(C)(=O)=O)c1 + [H] (hydrogen atom) | 108.9 |
| C-H | [CH2]S(=O)(=O)c1cc(SC)ccn1 + [H] (hydrogen atom) | 104.8 |
| C-H | CSc1[c]c(S(C)(=O)=O)ncc1 + [H] (hydrogen atom) | 115.1 |

### CSc1ccncc1

| bond | radicals formed | bond dissociation enthalpy (kcal/mol) |
| --- | --- | --- |
| C-S | [CH3] (methyl radical) + [S]c1ccncc1 | 71.2 |
| C-S | C[S] + [c]1ccncc1 | 86.7 |
| C-H | [CH2]Sc1ccncc1 + [H] (hydrogen atom) | 94.8 |
| C-H | CSc1[c]cncc1 + [H] (hydrogen atom) | 112.7 |
| C-H | CSc1c[c]ncc1 + [H] (hydrogen atom) | 106.9 |